# Bond dissociation enthalpies, computed (isolated molecules, 298.15 K, some bonds left out, from a machine-learned potential, ±0.02 eV)

## C1COC2OCC2C1

bond: radicals formed | bond dissociation enthalpy (eV)
- C-H: C1COC2OC[C]2C1 + hydrogen atom ([H]) | 4.387
- C-H: C1CO[C]2OCC2C1 + hydrogen atom ([H]) | 4.211
- C-H: [CH]1COC2OCC2C1 + hydrogen atom ([H]) | 4.209
- C-H: [CH]1OC2OCCCC12 + hydrogen atom ([H]) | 4.191
- C-H: [CH]1CCOC2OCC12 + hydrogen atom ([H]) | 4.165
- C-H: [CH]1CCC2COC2O1 + hydrogen atom ([H]) | 4.113

## C1COC2OCNC2C1

- C-H: [CH]1COC2OCNC2C1 + hydrogen atom ([H]) | 4.230
- C-H: [CH]1CCOC2OCNC12 + hydrogen atom ([H]) | 4.163
- C-H: C1CO[C]2OCNC2C1 + hydrogen atom ([H]) | 4.159
- C-H: [CH]1CCC2NCOC2O1 + hydrogen atom ([H]) | 4.066
- C-H: [CH]1NC2CCCOC2O1 + hydrogen atom ([H]) | 4.062
- C-H: C1COC2OCN[C]2C1 + hydrogen atom ([H]) | 4.036
- N-H: C1COC2OC[N]C2C1 + hydrogen atom ([H]) | 3.917

## C1COC2SC2C1

- C-H: C1CO[C]2SC2C1 + hydrogen atom ([H]) | 4.305
- C-H: [CH]1COC2SC2C1 + hydrogen atom ([H]) | 4.247
- C-H: C1COC2S[C]2C1 + hydrogen atom ([H]) | 4.155
- C-H: [CH]1CCC2SC2O1 + hydrogen atom ([H]) | 4.095